**Conformers, computed (gas phase, atoms numbered as in the SMILES, hydrogens last, from a machine-learned potential, ±0.4 kJ/mol)**

CSc1cccnc1P(C)(C)=O:

conformer: shape, relative energy (kJ/mol)
1: C1-S2-C3-C4 99°; N7-C8-P9-C10 -1°, 0.0
2: C1-S2-C3-C4 15°; N7-C8-P9-C10 17°, 5.1
3: C1-S2-C3-C4 72°; N7-C8-P9-C10 123°, 29.9

CSc1cccnc1[S@@](C)=O:

1: C1-S2-C3-C4 -94°; N7-C8-S9-C10 0°, 0.0
2: C1-S2-C3-C4 101°; N7-C8-S9-C10 104°, 6.1
3: C1-S2-C3-C4 98°; N7-C8-S9-C10 -17°, 11.3

CSc1ncccc1B(O)O:

1: C1-S2-C3-N4 17°; C7-C8-B9-O10 -160°; C8-B9-O10-H18 -2°; C8-B9-O11-H19 -177°, 0.0
2: C1-S2-C3-N4 -116°; C7-C8-B9-O10 27°; C8-B9-O10-H18 6°; C8-B9-O11-H19 -6°, 31.3

CSc1ncccc1C1CCC1:

1: C1-S2-C3-N4 -3°; C7-C8-C9-C10 -113°, 0.0
2: C1-S2-C3-N4 -2°; C7-C8-C9-C10 1°, 4.4
3: C1-S2-C3-N4 0°; C7-C8-C9-C10 124°, 10.5

C[Si](C)(C)c1ncccc1-c1ccc(N)cc1:

1: C1-Si2-C5-N6 26°; C9-C10-C11-C12 115°; C13-C14-N15-H32 27°, 0.0
2: C1-Si2-C5-N6 95°; C9-C10-C11-C12 63°; C13-C14-N15-H32 156°, 0.1
3: C1-Si2-C5-N6 94°; C9-C10-C11-C12 61°; C13-C14-N15-H32 -27°, 0.4
4: C1-Si2-C5-N6 0°; C9-C10-C11-C12 -92°; C13-C14-N15-H32 26°, 3.9

C[Si](C)(C)c1ncccc1CC#N:

1: C1-Si2-C5-N6 157°; C9-C10-C11-C12 110°, 0.0
2: C1-Si2-C5-N6 105°; C9-C10-C11-C12 -13°, 0.6